Bonds broken and formed (calculated, isolated molecules, 298.15 K, bond dissociation enthalpies in kcal/mol, from a machine-learned potential, ±0.6 kcal/mol)

CC(=O)NCNS(=O)(=O)CF + hydrogen, [H][H] → NCNS(=O)(=O)CF + acetaldehyde, CC=O
Broken: N-C in CC(=O)NCNS(=O)(=O)CF 99.6, H-H in hydrogen, [H][H] 104.1
Formed: N-H in NCNS(=O)(=O)CF 103.2, C-H in acetaldehyde, CC=O 89.1
ΔH = 203.7 - 192.3 = 11.4 kcal/mol

CC(=O)NCNS(=O)(=O)CN(C)C + methane, C → CNS(=O)(=O)CN(C)C + N-methylacetamide, CNC(C)=O
Broken: N-C in CC(=O)NCNS(=O)(=O)CN(C)C 88.0, C-H in methane, C 104.7
Formed: N-C in CNS(=O)(=O)CN(C)C 88.4, C-H in N-methylacetamide, CNC(C)=O 93.7
ΔH = 192.7 - 182.1 = 10.6 kcal/mol